# Reaction enthalpies from bond strengths, computed (gas phase, 298.15 K, bond dissociation enthalpies in kJ/mol, machine-learned potential, ±2 kJ/mol)

COCC1=NNCC1 + chlorine (ClCl) → COCC1=NNCC1Cl + hydrogen chloride (Cl); broken C-H in COCC1=NNCC1 345.6, Cl-Cl in chlorine (ClCl) 242.0; formed C-Cl in COCC1=NNCC1Cl 279.6, H-Cl in hydrogen chloride (Cl) 431.1; ΔH 587.6 - 710.7 = -123.1 kJ/mol

CS(=O)(=O)C1=NNCC1 + hydrogen chloride (Cl) → O=S(=O)(CCl)C1=NNCC1 + hydrogen ([H][H]); broken C-H in CS(=O)(=O)C1=NNCC1 439.3, Cl-H in hydrogen chloride (Cl) 431.1; formed C-Cl in O=S(=O)(CCl)C1=NNCC1 341.8, H-H in hydrogen ([H][H]) 435.4; ΔH 870.4 - 777.2 = 93.2 kJ/mol